**Calculated reaction enthalpies from bond strengths (gas phase, 298.15 K, bond dissociation enthalpies in kJ/mol, from a machine-learned potential, ±1.9 kJ/mol)**

O=C(O)c1nnsn1 + [H][H] -> O + O=Cc1nnsn1; broken O-C in O=C(O)c1nnsn1 457, H-H in [H][H] 435; formed O-H in O 496, C-H in O=Cc1nnsn1 388; ΔH 892 - 884 = 8 kJ/mol